Deprotonation enthalpies (computed, gas phase, 298.15 K, from a machine-learned potential, ±0.03 eV)

O=C1CCC(Cc2ccccc2)CC1C1CC1

| ion formed | atom | deprotonation enthalpy (eV) |
| --- | --- | --- |
| O=C1CCC(Cc2ccccc2)C[C-]1C1CC1 | C | 15.770 |
| O=C1[CH-]CC(Cc2ccccc2)CC1C1CC1 | C | 15.872 |

CC(=O)NCN(C)C(=O)CN

| ion formed | atom | deprotonation enthalpy (eV) |
| --- | --- | --- |
| CC(=O)[N-]CN(C)C(=O)CN | N | 15.099 |
| CC(=O)NCN(C)C(=O)[CH-]N | C | 15.830 |
| [CH2-]C(=O)NCN(C)C(=O)CN | C | 15.965 |